Enthalpies of isomers (calculated, gas phase, 298.15 K)

**C13H16N2 (±0.03 eV)**

isomer                                  ΔH relative to the lowest isomer listed (eV)
N#C[C@H]1CC[C@@H](c2ccc(N)cc2)CC1       0.000
C=CC[C@@](N)(C#N)CCc1ccccc1             1.040
N#CC[C@H]1CC[C@H](c2ccncc2)CC1          0.256
N#Cc1ccc(C[C@@H](N)C2CCC2)cc1           1.162
N#Cc1ccc([C@H]2CC[C@H](N)CC2)cc1        0.148
N#Cc1ccc([C@@H]2CC[C@@H](CN)C2)cc1      0.483
CC(C)(C)[C@@H]1N[C@H]1c1ccc(C#N)cc1     1.238
[N-]=[N+]=C[C@@H]1CCC[C@H](c2ccccc2)C1  1.711

**C12H15NO3 (±0.011 eV)**

isomer                      ΔH relative to the lowest isomer listed (eV)
COC/C=N/C(=O)Cc1ccc(OC)cc1  0.000
COC/C=N\C(=O)Cc1ccc(OC)cc1  0.010

**C13H27N3O2S (±0.013 eV)**

isomer                                          ΔH relative to the lowest isomer listed (eV)
CCO[C@@H](N)[C@@H]1SCNCC[C@]2(NO)CCCC[C@@H]12   0.411
CCO[C@@H](N)[C@@H]1SCNCC[C@]2(NO)CCCC[C@H]12    0.000
CCO[C@@H](N)[C@@H]1SCNCC[C@@]2(NO)CCCC[C@@H]12  0.176
CCO[C@@H](N)[C@@H]1SCNCC[C@@]2(NO)CCCC[C@H]12   0.287